**Ladder of single atoms of H and N, H8N8, computed**

Start (Å):
H (0.04, 0.85, 0.03); N (-0.02, 1.89, 0.04); H (-0.02, 2.82, 0.05); N (0.04, 3.84, 0.01); H (0.01, 4.84, 0.04); N (-0.07, 5.88, 0.07); H (1.96, -0.03, 0.13); N (2.15, 1.10, -0.04); H (2.00, 1.85, -0.06); N (1.90, 2.83, 0.03); H (2.14, 3.88, -0.03); N (2.07, 4.78, -0.08); H (2.09, 5.74, 0.09); N (0.93, 1.07, 0.10); H (1.00, 3.13, 0.02); N (0.97, 4.90, 0.04)

Relaxed: H3N3, H2N4 and H3N
Energy released: 39.8 eV, ±2%

Relaxed positions (Å):
H (-0.86, 0.67, -0.73); N (0.30, 1.99, 0.05); H (1.26, 2.02, 0.41); N (-0.70, 4.76, -0.63); H (-0.49, 3.78, -0.38); N (1.55, 5.46, -0.05); H (0.34, -1.01, -0.67); N (0.86, -0.23, -0.28); H (3.83, 2.40, 0.36); N (3.10, 2.81, 0.94); H (3.43, 2.77, 1.89); N (0.74, 6.74, -0.62); H (0.42, 7.22, 0.22); N (0.07, 0.79, -0.34); H (3.04, 3.79, 0.68); N (0.34, 5.40, -0.43)

**Spiral of single atoms of O and P, P12O16**

Start (Å):
O (-0.46, 0.82, 0.05); O (-1.55, 0.06, -0.05); O (0.09, -2.32, 0.08); P (1.48, -1.93, 0.05); O (2.62, -0.88, -0.01); O (3.00, 0.65, -0.01); P (2.45, 2.06, 0.08); P (1.53, 3.09, -0.07); O (0.07, 3.76, -0.01); O (-1.47, 3.49, 0.05); P (-2.93, 2.90, 0.04); P (-3.82, 1.65, -0.11); O (-4.26, 0.32, 0.07); O (-4.34, -1.24, -0.03); O (-3.97, -2.73, -0.01); P (-2.93, -3.82, 0.04); P (-1.60, -4.69, 0.06); O (-0.14, -5.18, -0.05); O (1.25, -5.20, -0.01); O (2.80, -4.73, 0.01); O (4.03, -3.71, 0.04); P (5.03, -2.63, 0.02); O (5.67, -1.19, 0.10); P (5.97, 0.27, 0.03); P (5.91, 1.74, 0.06); O (5.24, 3.17, 0.01); P (4.44, 4.39, -0.20); P (3.30, 5.56, -0.04)

Relaxed: P10O10, P2O2 and 2 O2 (oxygen)
Energy released: 6144 kJ/mol, ±2%